**Calculated torsional energies (isolated molecules, the rest relaxed at each angle, atoms numbered as in the SMILES, hydrogens last, ±0.1 kcal/mol)**

C[C@@H](C=O)S(C)(=O)=O:

C1-C2-S5-C6 angle (degrees): torsional energy (kcal/mol)
-120: 5.4
-60: 3.2
0: 5.9
60: 2.6
120: 3.7
180: 0.1

CC#C/C=C/CBr:

C4-C5-C6-Br7 angle (degrees): torsional energy (kcal/mol)
-120: 0.0
-60: 2.5
0: 1.2
60: 2.5
120: 0.0
180: 3.5